## Proton affinities, computed (isolated molecules, 298.15 K, ±0.6 kcal/mol)

### O=C(CC1CCC1)Oc1ccccc1

ion formed: atom | proton affinity (kcal/mol)
[OH+]=C(CC1CCC1)Oc1ccccc1: O | 204.1

### O=C(CCCO)Oc1ccccc1

OCCCC(=[OH+])Oc1ccccc1: O | 215.4

### O=C(CO)Oc1ccccc1

OCC(=[OH+])Oc1ccccc1: O | 199.8
O=C(CO)[OH+]c1ccccc1: O | 182.1

### O=C(COc1ccccc1)Oc1ccccc1

[OH+]=C(COc1ccccc1)Oc1ccccc1: O | 202.9
O=C(C[OH+]c1ccccc1)Oc1ccccc1: O | 196.7
O=C(COc1ccccc1)[OH+]c1ccccc1: O | 186.2